# Proton affinities of COC(=O)c1ccccc1 (calculated, gas phase, 298.15 K, from a machine-learned potential, ±2 kJ/mol)

ion formed           atom  proton affinity (kJ/mol)
COC(=[OH+])c1ccccc1  O     846.6
C[OH+]C(=O)c1ccccc1  O     761.0